Electron affinities of radicals, calculated (gas phase, 298.15 K, from a machine-learned potential, ±0.4 kcal/mol)

radical	anion	electron affinity (kcal/mol)
[O]c1csnn1	[O-]c1csnn1	61.4
[O]c1cnns1	[O-]c1cnns1	71.9
[O]c1cnno1	[O-]c1cnno1	72.2
[O]c1cnnn1C(F)F	[O-]c1cnnn1C(F)F	72.2
[O]c1cnon1	[O-]c1cnon1	72.4
[O]c1nccnn1	[O-]c1nccnn1	73.0
[O]c1cnnnc1	[O-]c1cnnnc1	84.3